Bonds broken and formed, calculated (gas phase, 298.15 K, bond dissociation enthalpies in kcal/mol, ±0.5 kcal/mol)

C=CCC(=O)ON=C + F -> C=NF + C=CCC(=O)O: ΔH 9.3 kcal/mol
  broken: N-O in C=CCC(=O)ON=C 49.6, F-H in F 136.3
  formed: N-F in C=NF 66.8, O-H in C=CCC(=O)O 109.8

CC(CO)OP(=O)(O)O + Cl -> CC(CCl)OP(=O)(O)O + O: ΔH -1.6 kcal/mol
  broken: C-O in CC(CO)OP(=O)(O)O 99.4, Cl-H in Cl 103.0
  formed: C-Cl in CC(CCl)OP(=O)(O)O 85.4, O-H in O 118.6